Computed conformers (isolated molecules, atoms numbered as in the SMILES, hydrogens last, ±0.1 kcal/mol):

C#C[C@@](C)(c1csc(O)n1)[C@@]12CS[C@]1([C@@H](CO)C(C)(C)C)CCO2

conformer	shape	relative energy (kcal/mol)
1	C2-C3-C5-C6 41°; S7-C8-O9-H30 -178°; C2-C3-C11-C12 63°; S13-C14-C15-C16 179°; C14-C15-C16-O17 79°	0.00
2	C2-C3-C5-C6 38°; S7-C8-O9-H30 -179°; C2-C3-C11-C12 62°; S13-C14-C15-C16 -168°; C14-C15-C16-O17 -32°	0.61
3	C2-C3-C5-C6 52°; S7-C8-O9-H30 174°; C2-C3-C11-C12 63°; S13-C14-C15-C16 -175°; C14-C15-C16-O17 -150°	1.05
4	C2-C3-C5-C6 -128°; S7-C8-O9-H30 178°; C2-C3-C11-C12 64°; S13-C14-C15-C16 178°; C14-C15-C16-O17 81°	3.51
5	C2-C3-C5-C6 -165°; S7-C8-O9-H30 179°; C2-C3-C11-C12 -62°; S13-C14-C15-C16 -179°; C14-C15-C16-O17 81°	3.67

C#C[C@@](C)(c1csc(O)n1)[C@@]12CS[C@]1([C@H](CO)C(C)(C)C)CCO2

conformer	shape	relative energy (kcal/mol)
1	C2-C3-C5-C6 4°; S7-C8-O9-H30 180°; C2-C3-C11-C12 -175°; S13-C14-C15-C16 40°; C14-C15-C16-O17 -86°	0.00
2	C2-C3-C5-C6 -8°; S7-C8-O9-H30 180°; C2-C3-C11-C12 180°; S13-C14-C15-C16 39°; C14-C15-C16-O17 143°	2.94
3	C2-C3-C5-C6 -123°; S7-C8-O9-H30 179°; C2-C3-C11-C12 -56°; S13-C14-C15-C16 37°; C14-C15-C16-O17 -87°	3.45
4	C2-C3-C5-C6 29°; S7-C8-O9-H30 -177°; C2-C3-C11-C12 62°; S13-C14-C15-C16 41°; C14-C15-C16-O17 146°	4.67
5	C2-C3-C5-C6 -9°; S7-C8-O9-H30 168°; C2-C3-C11-C12 161°; S13-C14-C15-C16 -28°; C14-C15-C16-O17 90°	5.66

CC(C)(C)c1[nH]cnc1CO[C@@]12SCCC[C@@H]1SC[C@H]2S

conformer	shape	relative energy (kcal/mol)
1	C1-C2-C5-N6 51°; N8-C9-C10-O11 110°; C9-C10-O11-C12 -86°; C10-O11-C12-S13 -52°; C19-C20-S21-H45 69°	0.00
2	C1-C2-C5-N6 49°; N8-C9-C10-O11 110°; C9-C10-O11-C12 -85°; C10-O11-C12-S13 -51°; C19-C20-S21-H45 -96°	1.38
3	C1-C2-C5-N6 -13°; N8-C9-C10-O11 106°; C9-C10-O11-C12 -83°; C10-O11-C12-S13 -53°; C19-C20-S21-H45 -96°	1.73
4	C1-C2-C5-N6 84°; N8-C9-C10-O11 -116°; C9-C10-O11-C12 121°; C10-O11-C12-S13 55°; C19-C20-S21-H45 53°	2.15
5	C1-C2-C5-N6 134°; N8-C9-C10-O11 103°; C9-C10-O11-C12 171°; C10-O11-C12-S13 -77°; C19-C20-S21-H45 63°; O11 on C12 equatorial; C20 on C12 axial; S18 on C17 equatorial	2.56

CC(C)(C)c1[nH]cnc1CO[C@@]12SCCC[C@H]1SC[C@H]2S

conformer	shape	relative energy (kcal/mol)
1	C1-C2-C5-N6 126°; N8-C9-C10-O11 -88°; C9-C10-O11-C12 136°; C10-O11-C12-S13 48°; C19-C20-S21-H45 51°; O11 on C12 axial; C20 on C12 equatorial; S18 on C17 equatorial	0.00
2	C1-C2-C5-N6 36°; N8-C9-C10-O11 107°; C9-C10-O11-C12 -148°; C10-O11-C12-S13 42°; C19-C20-S21-H45 -178°; O11 on C12 axial; C20 on C12 equatorial; S18 on C17 equatorial	0.96
3	C1-C2-C5-N6 -156°; N8-C9-C10-O11 98°; C9-C10-O11-C12 -148°; C10-O11-C12-S13 43°; C19-C20-S21-H45 45°; O11 on C12 axial; C20 on C12 equatorial; S18 on C17 equatorial	2.58